# Electron affinities of radicals, calculated (isolated molecules, 298.15 K, machine-learned potential, ±1.9 kJ/mol)

{"radical": "CSc1ccc([O])o1", "anion": "CSc1ccc([O-])o1", "electron_affinity_kj_per_mol": 185.9}